**Conformers of N#CC[C@H]1C(=O)NC(=O)[C@@H]1C#N, calculated (isolated molecules, atoms numbered as in the SMILES, hydrogens last, from a machine-learned potential, ±0.4 kJ/mol)**

{"conformer": "1", "shape": "C2-C3-C4-C5 -67°", "relative_energy_kj_per_mol": 0.00}
{"conformer": "2", "shape": "C2-C3-C4-C5 -179°", "relative_energy_kj_per_mol": 7.71}
{"conformer": "3", "shape": "C2-C3-C4-C5 72°", "relative_energy_kj_per_mol": 14.02}